Bond strengths, calculated (isolated molecules, 298.15 K, from a machine-learned potential, ±0.6 kcal/mol)

**C#Cc1cc2ccc([N+](=O)[O-])cc2o1**

bond,radicals formed,bond dissociation enthalpy (kcal/mol)
C-C,[C]#C + O=[N+]([O-])c1ccc2c[c]oc2c1,146.2
C-H,[C]#Cc1cc2ccc([N+](=O)[O-])cc2o1 + [H],128.9
C-H,C#Cc1[c]c2ccc([N+](=O)[O-])cc2o1 + [H],121.2
C-H,C#Cc1cc2ccc([N+](=O)[O-])[c]c2o1 + [H],118.2
C-H,C#Cc1cc2c[c]c([N+](=O)[O-])cc2o1 + [H],116.0
C-H,C#Cc1cc2[c]cc([N+](=O)[O-])cc2o1 + [H],114.4
C-N,C#Cc1cc2cc[c]cc2o1 + O=[N+][O-],73.7

**C#Cc1ccc2cc(-c3ccccc3)oc2c1**

bond,radicals formed,bond dissociation enthalpy (kcal/mol)
C-C,[C]#C + [c]1ccc2cc(-c3ccccc3)oc2c1,140.2
C-H,[C]#Cc1ccc2cc(-c3ccccc3)oc2c1 + [H],128.5
C-C,C#Cc1ccc2c[c]oc2c1 + [c]1ccccc1,128.2
C-H,C#Cc1ccc2[c]c(-c3ccccc3)oc2c1 + [H],119.9
C-H,C#Cc1[c]c2oc(-c3ccccc3)cc2cc1 + [H],116.3
C-H,C#Cc1[c]cc2cc(-c3ccccc3)oc2c1 + [H],114.4
C-H,C#Cc1c[c]c2cc(-c3ccccc3)oc2c1 + [H],113.7
C-H,C#Cc1ccc2cc(-c3cc[c]cc3)oc2c1 + [H],113.1
C-H,C#Cc1ccc2cc(-c3c[c]ccc3)oc2c1 + [H],112.8
C-H,C#Cc1ccc2cc(-c3[c]cccc3)oc2c1 + [H],112.7

**C#Cc1ccc2cc(Br)oc2c1**

bond,radicals formed,bond dissociation enthalpy (kcal/mol)
C-C,[C]#C + Brc1cc2cc[c]cc2o1,140.0
C-H,[C]#Cc1ccc2cc(Br)oc2c1 + [H],129.7
C-H,C#Cc1ccc2[c]c(Br)oc2c1 + [H],121.4
C-H,C#Cc1[c]c2oc(Br)cc2cc1 + [H],116.7
C-H,C#Cc1[c]cc2cc(Br)oc2c1 + [H],114.5
C-H,C#Cc1c[c]c2cc(Br)oc2c1 + [H],113.9
C-Br,C#Cc1ccc2c[c]oc2c1 + [Br],86.0

**C#Cc1ccc2cc(C#C)oc2c1**

bond,radicals formed,bond dissociation enthalpy (kcal/mol)
C-C,C#Cc1ccc2c[c]oc2c1 + [C]#C,146.2
C-C,[C]#C + C#Cc1cc2cc[c]cc2o1,140.0
C-H,[C]#Cc1ccc2cc(C#C)oc2c1 + [H],129.6
C-H,[C]#Cc1cc2ccc(C#C)cc2o1 + [H],125.9
C-H,C#Cc1ccc2[c]c(C#C)oc2c1 + [H],120.8
C-H,C#Cc1[c]c2oc(C#C)cc2cc1 + [H],116.6
C-H,C#Cc1[c]cc2cc(C#C)oc2c1 + [H],114.5
C-H,C#Cc1c[c]c2cc(C#C)oc2c1 + [H],113.8

**C#Cc1ccc2cc(C#N)oc2c1**

bond,radicals formed,bond dissociation enthalpy (kcal/mol)
C-C,[C]#C + N#Cc1cc2cc[c]cc2o1,139.8
C-C,C#Cc1ccc2c[c]oc2c1 + [C]#N,137.3
C-H,[C]#Cc1ccc2cc(C#N)oc2c1 + [H],131.1
C-H,C#Cc1ccc2[c]c(C#N)oc2c1 + [H],121.3
C-H,C#Cc1[c]c2oc(C#N)cc2cc1 + [H],117.0
C-H,C#Cc1[c]cc2cc(C#N)oc2c1 + [H],114.8
C-H,C#Cc1c[c]c2cc(C#N)oc2c1 + [H],114.2

**C#Cc1ccc2cc(C(=O)O)oc2c1**

bond,radicals formed,bond dissociation enthalpy (kcal/mol)
C-C,[C]#C + O=C(O)c1cc2cc[c]cc2o1,139.8
C-H,[C]#Cc1ccc2cc(C(=O)O)oc2c1 + [H],130.5
C-H,C#Cc1ccc2[c]c(C(=O)O)oc2c1 + [H],121.2
C-H,C#Cc1[c]c2oc(C(=O)O)cc2cc1 + [H],116.7
C-H,C#Cc1[c]cc2cc(C(=O)O)oc2c1 + [H],114.7
C-H,C#Cc1c[c]c2cc(C(=O)O)oc2c1 + [H],114.0
C-C,C#Cc1ccc2c[c]oc2c1 + O=[C]O,111.6
O-H,C#Cc1ccc2cc(C([O])=O)oc2c1 + [H],110.8
C-O,C#Cc1ccc2cc([C]=O)oc2c1 + [OH],108.9